Bonds broken and formed, calculated (isolated molecules, 298.15 K, bond dissociation enthalpies in kJ/mol, ±2 kJ/mol):

Cc1ccccc1N + Cl (hydrogen chloride) -> Cc1ccccc1Cl + N (ammonia): ΔH 10.5 kJ/mol
  broken: C-N in Cc1ccccc1N 436.3, Cl-H in Cl (hydrogen chloride) 431.1
  formed: C-Cl in Cc1ccccc1Cl 408.3, N-H in N (ammonia) 448.6